Computed conformers (gas phase, atoms numbered as in the SMILES, hydrogens last, machine-learned potential, ±0.4 kJ/mol):

**O=C(CCC(=O)C(F)F)Cc1ccccc1**

conformer	shape	relative energy (kJ/mol)
1	O1-C2-C3-C4 -28°; C2-C3-C4-C5 -66°; C3-C4-C5-O6 -1°; C4-C5-C7-F8 -50°; O1-C2-C10-C11 -127°	0.00
2	O1-C2-C3-C4 -24°; C2-C3-C4-C5 -67°; C3-C4-C5-O6 -1°; C4-C5-C7-F8 -57°; O1-C2-C10-C11 -124°	0.04
3	O1-C2-C3-C4 -5°; C2-C3-C4-C5 63°; C3-C4-C5-O6 39°; C4-C5-C7-F8 -45°; O1-C2-C10-C11 -124°	2.13
4	O1-C2-C3-C4 -21°; C2-C3-C4-C5 -66°; C3-C4-C5-O6 -5°; C4-C5-C7-F8 -53°; O1-C2-C10-C11 -10°	4.14
5	O1-C2-C3-C4 -7°; C2-C3-C4-C5 178°; C3-C4-C5-O6 1°; C4-C5-C7-F8 -54°; O1-C2-C10-C11 98°	4.31

**O=C(CCC(=O)C1CC1)C1CC1**

conformer	shape	relative energy (kJ/mol)
1	O1-C2-C3-C4 0°; C2-C3-C4-C5 179°; C3-C4-C5-O6 0°; C4-C5-C7-C8 146°; O1-C2-C10-C11 -34°	0.00
2	O1-C2-C3-C4 2°; C2-C3-C4-C5 -175°; C3-C4-C5-O6 0°; C4-C5-C7-C8 149°; O1-C2-C10-C11 35°	0.13
3	O1-C2-C3-C4 -107°; C2-C3-C4-C5 59°; C3-C4-C5-O6 -107°; C4-C5-C7-C8 -132°; O1-C2-C10-C11 -23°	11.30

**O=C(CCC(=O)C1CC1)c1ccc(F)cc1**

conformer	shape	relative energy (kJ/mol)
1	O1-C2-C3-C4 -8°; C2-C3-C4-C5 -71°; C3-C4-C5-O6 -10°; C4-C5-C7-C8 -146°; O1-C2-C10-C11 -178°	0.00
2	O1-C2-C3-C4 -6°; C2-C3-C4-C5 -69°; C3-C4-C5-O6 -16°; C4-C5-C7-C8 -144°; O1-C2-C10-C11 -176°	0.02
3	O1-C2-C3-C4 0°; C2-C3-C4-C5 -180°; C3-C4-C5-O6 0°; C4-C5-C7-C8 -147°; O1-C2-C10-C11 0°	1.65
4	O1-C2-C3-C4 -42°; C2-C3-C4-C5 -69°; C3-C4-C5-O6 -2°; C4-C5-C7-C8 -148°; O1-C2-C10-C11 154°	2.66
5	O1-C2-C3-C4 -98°; C2-C3-C4-C5 -173°; C3-C4-C5-O6 7°; C4-C5-C7-C8 -147°; O1-C2-C10-C11 3°	8.49